**Conformers, computed (isolated molecules, atoms numbered as in the SMILES, hydrogens last, from a machine-learned potential, ±0.1 kcal/mol)**

CC#C/C=N\C(=O)Cc1ccc(OC)cc1:

conformer	shape	ΔE (kcal/mol)
1	C4-N5-C6-O7 81°; N5-C6-C8-C9 83°; C6-C8-C9-C10 -99°; C11-C12-O13-C14 -1°	0.00
2	C4-N5-C6-O7 -81°; N5-C6-C8-C9 -87°; C6-C8-C9-C10 -76°; C11-C12-O13-C14 -3°	0.23
3	C4-N5-C6-O7 79°; N5-C6-C8-C9 83°; C6-C8-C9-C10 80°; C11-C12-O13-C14 2°	0.52

O=C(CF)CCC(=O)c1cccs1:

conformer	shape	ΔE (kcal/mol)
1	O1-C2-C3-F4 -161°; O1-C2-C5-C6 -25°; C2-C5-C6-C7 -66°; C5-C6-C7-O8 -1°; C6-C7-C9-C10 -1°	0.00
2	O1-C2-C3-F4 165°; O1-C2-C5-C6 18°; C2-C5-C6-C7 66°; C5-C6-C7-O8 6°; C6-C7-C9-C10 0°	0.02
3	O1-C2-C3-F4 -167°; O1-C2-C5-C6 -16°; C2-C5-C6-C7 -67°; C5-C6-C7-O8 -7°; C6-C7-C9-C10 177°	0.72
4	O1-C2-C3-F4 -178°; O1-C2-C5-C6 2°; C2-C5-C6-C7 -177°; C5-C6-C7-O8 3°; C6-C7-C9-C10 2°	1.11
5	O1-C2-C3-F4 -6°; O1-C2-C5-C6 -40°; C2-C5-C6-C7 -66°; C5-C6-C7-O8 0°; C6-C7-C9-C10 -2°	1.16

C[C@@H]1CCCC[C@@H]1Cc1ccccc1:

conformer	shape	ΔE (kcal/mol)
1	C6-C7-C8-C9 174°; C7-C8-C9-C10 113°; C1 on C2 axial; C8 on C7 equatorial	0.00
2	C6-C7-C8-C9 67°; C7-C8-C9-C10 -104°; C1 on C2 axial; C8 on C7 equatorial	0.09
3	C6-C7-C8-C9 154°; C7-C8-C9-C10 126°; C1 on C2 equatorial; C8 on C7 axial	1.86
4	C6-C7-C8-C9 -58°; C7-C8-C9-C10 73°; C1 on C2 axial; C8 on C7 equatorial	3.46
5	C6-C7-C8-C9 -55°; C7-C8-C9-C10 90°; C1 on C2 equatorial; C8 on C7 axial	4.05

C=Cc1csc2c1CCC2:

conformer	shape	ΔE (kcal/mol)
1	C1-C2-C3-C4 -172°	0.00
2	C1-C2-C3-C4 2°	1.36